Conformers (computed, isolated molecules, atoms numbered as in the SMILES, hydrogens last, machine-learned potential, ±0.1 kcal/mol)

COCOC(=O)[C@H]1C[C@@](Br)(S(=O)(=O)Nc2nnno2)CS1:

conformer: shape | ΔE (kcal/mol)
1: C1-O2-C3-O4 74°; O2-C3-O4-C5 -100°; C3-O4-C5-O6 -4°; O4-C5-C7-C8 168°; C8-C9-S11-O12 48° | 0.00
2: C1-O2-C3-O4 71°; O2-C3-O4-C5 -177°; C3-O4-C5-O6 -4°; O4-C5-C7-C8 169°; C8-C9-S11-O12 -61° | 0.60
3: C1-O2-C3-O4 70°; O2-C3-O4-C5 -174°; C3-O4-C5-O6 -4°; O4-C5-C7-C8 172°; C8-C9-S11-O12 -178° | 1.28
4: C1-O2-C3-O4 70°; O2-C3-O4-C5 -179°; C3-O4-C5-O6 -4°; O4-C5-C7-C8 169°; C8-C9-S11-O12 -64° | 1.67
5: C1-O2-C3-O4 -70°; O2-C3-O4-C5 -175°; C3-O4-C5-O6 -3°; O4-C5-C7-C8 167°; C8-C9-S11-O12 -52° | 2.38

CO[C@H]1C[C@@H]([N+](=O)[O-])OC1=O:

1: C1-O2-C3-C4 -179°; C4-C5-N6-O7 -71° | 0.00
2: C1-O2-C3-C4 167°; C4-C5-N6-O7 -97° | 1.80
3: C1-O2-C3-C4 83°; C4-C5-N6-O7 -69° | 2.30
4: C1-O2-C3-C4 -67°; C4-C5-N6-O7 -94° | 2.73
5: C1-O2-C3-C4 75°; C4-C5-N6-O7 -97° | 3.69

N[C@H]1C[C@H]1CO:

1: H7-N1-C2-C3 -161°; C3-C4-C5-O6 24°; C4-C5-O6-H15 51°; hydrogen bond O6-H···N1 1.99 Å | 0.00
2: H7-N1-C2-C3 -176°; C3-C4-C5-O6 138°; C4-C5-O6-H15 -72° | 1.77
3: H7-N1-C2-C3 -150°; C3-C4-C5-O6 150°; C4-C5-O6-H15 178° | 2.23
4: H7-N1-C2-C3 -147°; C3-C4-C5-O6 147°; C4-C5-O6-H15 62° | 2.49
5: H7-N1-C2-C3 107°; C3-C4-C5-O6 138°; C4-C5-O6-H15 -56°; hydrogen bond O6-H···N1 2.29 Å | 2.96

N[C@H]1C[C@@H]1CO:

1: H7-N1-C2-C3 -154°; C3-C4-C5-O6 82°; C4-C5-O6-H15 -49° | 0.00
2: H7-N1-C2-C3 -156°; C3-C4-C5-O6 -154°; C4-C5-O6-H15 53° | 0.00
3: H7-N1-C2-C3 -154°; C3-C4-C5-O6 -150°; C4-C5-O6-H15 -174° | 0.46
4: H7-N1-C2-C3 -155°; C3-C4-C5-O6 -32°; C4-C5-O6-H15 72° | 1.13
5: H7-N1-C2-C3 -157°; C3-C4-C5-O6 81°; C4-C5-O6-H15 176° | 1.17

C[C@]12CCS[C@H]1[C@H](CCO)CC[C@@H](OC(F)(F)F)C2:

1: C6-C7-C8-C9 -71°; C7-C8-C9-O10 57°; C8-C9-O10-H33 63°; C12-C13-O14-C15 -65°; C13-O14-C15-F16 -158° | 0.00
2: C6-C7-C8-C9 146°; C7-C8-C9-O10 59°; C8-C9-O10-H33 -179°; C12-C13-O14-C15 -135°; C13-O14-C15-F16 -176° | 0.03
3: C6-C7-C8-C9 -60°; C7-C8-C9-O10 179°; C8-C9-O10-H33 58°; C12-C13-O14-C15 -114°; C13-O14-C15-F16 59° | 0.25
4: C6-C7-C8-C9 -54°; C7-C8-C9-O10 -171°; C8-C9-O10-H33 -62°; C12-C13-O14-C15 -106°; C13-O14-C15-F16 178° | 0.80
5: C6-C7-C8-C9 -54°; C7-C8-C9-O10 -168°; C8-C9-O10-H33 -172°; C12-C13-O14-C15 -105°; C13-O14-C15-F16 178° | 1.07

C[C@]12CCS[C@H]1[C@@H](CCO)CC[C@H](OC(F)(F)F)C2:

1: C6-C7-C8-C9 -53°; C7-C8-C9-O10 -56°; C8-C9-O10-H33 -178°; C12-C13-O14-C15 129°; C13-O14-C15-F16 -61° | 0.00
2: C6-C7-C8-C9 -162°; C7-C8-C9-O10 59°; C8-C9-O10-H33 178°; C12-C13-O14-C15 114°; C13-O14-C15-F16 -180° | 0.64
3: C6-C7-C8-C9 -53°; C7-C8-C9-O10 -174°; C8-C9-O10-H33 58°; C12-C13-O14-C15 127°; C13-O14-C15-F16 -62° | 1.38
4: C6-C7-C8-C9 -156°; C7-C8-C9-O10 -173°; C8-C9-O10-H33 -58°; C12-C13-O14-C15 124°; C13-O14-C15-F16 179° | 1.40
5: C6-C7-C8-C9 -160°; C7-C8-C9-O10 62°; C8-C9-O10-H33 179°; C12-C13-O14-C15 67°; C13-O14-C15-F16 -81° | 1.50